Calculated geometry (gas phase, Å, at the energy minimum):

**COC(=O)CC(=O)c1nnn[nH]1, C5H6N4O3**

Rotational constants (GHz): 1.775, 0.602, 0.504

18
COC(=O)CC(=O)c1nnn[nH]1
C -1.3447 2.9900 -0.5252
O -0.1887 2.1947 -0.8314
C -0.3837 0.8803 -0.7327
O -1.4258 0.3623 -0.4244
C 0.8714 0.1152 -1.0848
C 0.6940 -1.3319 -0.7144
O 0.5744 -2.2295 -1.5163
C 0.6641 -1.6344 0.7333
N 0.9255 -0.8152 1.7274
N 0.7776 -1.5510 2.8571
N 0.4386 -2.7679 2.5730
N 0.3679 -2.8361 1.2408
H -1.0287 4.0179 -0.6527
H -2.1566 2.7466 -1.2047
H -1.6618 2.8057 0.4971
H 1.0482 0.1870 -2.1560
H 1.7135 0.5506 -0.5485
H 0.1149 -3.6842 0.7623

**CCc1ncc(Cl)c(C(N)=O)n1, C7H8ClN3O**

Rotational constants (GHz): 1.260, 0.601, 0.423

20
CCc1ncc(Cl)c(C(N)=O)n1
C -2.0966 -0.8343 -1.9631
C -2.0068 0.2611 -0.9014
C -0.5800 0.5247 -0.5330
N 0.1392 1.2737 -1.3824
C 1.4087 1.4720 -1.0655
C 1.9971 0.9401 0.0835
Cl 3.6512 1.2896 0.3647
C 1.1814 0.1682 0.9030
C 1.6465 -0.4953 2.1813
N 0.6732 -1.1991 2.7966
O 2.7845 -0.3966 2.5940
N -0.1057 -0.0281 0.5787
H -1.6899 -1.7711 -1.5840
H -3.1315 -1.0040 -2.2532
H -1.5333 -0.5486 -2.8498
H -2.5504 -0.0313 -0.0057
H -2.4373 1.1839 -1.2872
H 2.0052 2.0775 -1.7358
H 0.8935 -1.6609 3.6580
H -0.2488 -1.2214 2.4013

**C=C[C@@H](OC(=O)Cc1ccc(F)cc1)[S@@](C)=O, C12H13FO3S**

Rotational constants (GHz): 0.621, 0.291, 0.258

30
C=C[C@@H](OC(=O)Cc1ccc(F)cc1)[S@@](C)=O
C -0.1374 3.5610 0.4232
C 0.8970 2.9724 1.0201
C 0.8978 1.5734 1.5132
O -0.3161 0.9142 1.1991
C -0.6534 -0.1378 1.9907
O -0.0781 -0.4262 3.0024
C -1.7982 -0.8977 1.3711
C -1.3420 -1.5078 0.0675
C -0.3691 -2.5083 0.0737
C 0.1145 -3.0405 -1.1148
C -0.3925 -2.5569 -2.3082
F 0.0695 -3.0649 -3.4607
C -1.3581 -1.5691 -2.3535
C -1.8266 -1.0451 -1.1526
S 2.2830 0.5896 0.7605
C 1.7770 0.7687 -0.9504
O 3.4984 1.4146 0.9558
H -1.0706 3.0389 0.2707
H -0.0681 4.5847 0.0873
H 1.8351 3.4917 1.1673
H 1.1049 1.5148 2.5818
H -2.6265 -0.2131 1.1946
H -2.1091 -1.6578 2.0833
H 0.0222 -2.8684 1.0165
H 0.8678 -3.8137 -1.1253
H -1.7279 -1.2231 -3.3071
H -2.5749 -0.2642 -1.1701
H 0.7977 0.3095 -1.0827
H 2.5223 0.2379 -1.5376
H 1.7613 1.8232 -1.2157

**C=C[C@@H](OC(=O)Cc1ccc(F)cc1)[S@](C)=O, C12H13FO3S**

Rotational constants (GHz): 0.635, 0.305, 0.281

30
C=C[C@@H](OC(=O)Cc1ccc(F)cc1)[S@](C)=O
C 1.5921 2.3674 -2.1701
C 2.4178 1.9146 -1.2292
C 1.9795 1.3497 0.0738
O 0.5773 1.3248 0.1971
C 0.0688 1.6086 1.4317
O 0.6964 2.1259 2.3094
C -1.3907 1.2272 1.4944
C -1.6704 -0.1351 0.9166
C -2.3915 -0.2792 -0.2653
C -2.6189 -1.5361 -0.8183
C -2.1099 -2.6417 -0.1641
F -2.3223 -3.8606 -0.6894
C -1.3865 -2.5375 1.0107
C -1.1696 -1.2751 1.5462
S 2.5830 -0.3879 0.2923
C 1.6134 -1.1230 -1.0268
O 1.9753 -0.8498 1.5631
H 0.5215 2.3540 -2.0286
H 1.9789 2.7677 -3.0951
H 3.4904 1.9349 -1.3800
H 2.4196 1.8757 0.9225
H -1.9491 1.9878 0.9457
H -1.6830 1.2909 2.5401
H -2.7804 0.5978 -0.7659
H -3.1786 -1.6625 -1.7329
H -0.9960 -3.4263 1.4832
H -0.5748 -1.1762 2.4434
H 1.7972 -2.1926 -0.9632
H 0.5609 -0.9069 -0.8548
H 1.9493 -0.7365 -1.9865

**CS[C@@H]1C(=O)OC[C@@H]1[S@@](C)=O, C6H10O3S2**

Rotational constants (GHz): 1.286, 0.707, 0.560

21
CS[C@@H]1C(=O)OC[C@@H]1[S@@](C)=O
C 0.7705 -2.1736 -2.2930
S 1.3614 -1.2403 -0.8679
C -0.2205 -0.8761 -0.0862
C -1.1213 0.1103 -0.8273
O -1.2440 0.2567 -2.0066
O -1.8218 0.8336 0.0753
C -1.4463 0.4846 1.4200
C -0.1233 -0.2583 1.3009
S 1.3026 0.8621 1.5929
C 0.9992 2.0985 0.3248
O 0.9792 1.5096 2.8879
H 0.1456 -1.5509 -2.9239
H 1.6587 -2.4845 -2.8372
H 0.2278 -3.0579 -1.9649
H -0.7848 -1.8118 -0.0138
H -2.2246 -0.1485 1.8440
H -1.3588 1.3963 2.0072
H 0.0050 -0.9972 2.0894
H 0.0190 2.5472 0.4667
H 1.1024 1.6538 -0.6637
H 1.7741 2.8463 0.4756

**CS[C@@H]1C(=O)OC[C@@H]1[S@](C)=O, C6H10O3S2**

Rotational constants (GHz): 1.323, 0.652, 0.500

21
CS[C@@H]1C(=O)OC[C@@H]1[S@](C)=O
C 0.7055 -0.7508 2.8894
S 0.7673 -1.0797 1.1185
C -0.3248 0.2560 0.5361
C -1.7371 -0.0127 1.0359
O -2.1804 0.2347 2.1188
O -2.4606 -0.6057 0.0607
C -1.6702 -0.7815 -1.1247
C -0.5116 0.2048 -0.9732
S 0.8902 -0.3300 -1.9882
C 1.9320 1.0897 -1.6455
O 0.4077 -0.1942 -3.3829
H -0.3035 -0.8679 3.2726
H 1.0726 0.2503 3.1042
H 1.3651 -1.4825 3.3493
H 0.0367 1.2119 0.9085
H -2.2950 -0.5728 -1.9852
H -1.3184 -1.8133 -1.1615
H -0.7994 1.1865 -1.3554
H 2.2009 1.0893 -0.5904
H 1.3996 1.9953 -1.9305
H 2.8234 0.9726 -2.2564